Calculated bond dissociation enthalpies of Oc1cc(Br)ccn1 (isolated molecules, 298.15 K, ±1.9 kJ/mol)

bond: radicals formed | bond dissociation enthalpy (kJ/mol)
C-H: Oc1cc(Br)[c]cn1 + [H] | 486
C-H: Oc1[c]c(Br)ccn1 + [H] | 486
C-O: [OH] + Brc1c[c]ncc1 | 481
C-H: Oc1cc(Br)c[c]n1 + [H] | 455
O-H: [O]c1cc(Br)ccn1 + [H] | 410
C-Br: Oc1c[c]ccn1 + [Br] | 341